Calculated geometry and vibrations (isolated molecules, Å, at the energy minimum):

**N[C@H](O)Cl, CH4ClNO**

Vibrational wavenumbers, cm⁻¹: 279, 312, 367, 400, 553, 624, 803, 1011, 1169, 1225, 1290, 1374, 1471, 1659, 3112, 3543, 3646, 3848
Zero-point energy: 38.2 kcal/mol
Entropy at 298.15 K (vibrations below 60 cm^-1 counted as 60): 295.6 J/(mol K)
Rotational constants (GHz): 9.677, 4.556, 3.339

8
CH4ClNO
N -1.090 -0.342 -0.256
C 0.112 0.098 0.300
O 0.435 1.303 -0.276
Cl 1.550 -1.077 0.022
H -1.378 -1.231 0.121
H -1.028 -0.393 -1.263
H 0.061 0.122 1.385
H 1.338 1.521 -0.034

**O=C(O)[C@H](O)Cl, C2H3ClO3**

Vibrational wavenumbers, cm⁻¹: 82, 193, 278, 352, 475, 494, 565, 668, 683, 811, 906, 1148, 1182, 1269, 1305, 1394, 1488, 1824, 3159, 3737, 3767
Zero-point energy: 36.9 kcal/mol
Entropy at 298.15 K (vibrations below 60 cm^-1 counted as 60): 331.2 J/(mol K)
Rotational constants (GHz): 4.049, 2.410, 1.812

9
C2H3ClO3
O 1.200 0.401 -1.029
C 0.114 0.443 -0.516
O -0.901 1.199 -0.930
C -0.231 -0.393 0.702
O 0.899 -0.773 1.363
Cl -1.166 -1.804 0.055
H -0.609 1.662 -1.726
H -0.906 0.118 1.378
H 1.600 -0.853 0.703

**OB(O)[C@H](O)Cl, CH4BClO3**

Vibrational wavenumbers, cm⁻¹: 55, 154, 224, 318, 389, 430, 526, 541, 614, 636, 730, 814, 1022, 1054, 1099, 1184, 1270, 1343, 1460, 1492, 3100, 3827, 3834, 3861
Zero-point energy: 42.9 kcal/mol
Entropy at 298.15 K (vibrations below 60 cm^-1 counted as 60): 345.5 J/(mol K)
Rotational constants (GHz): 3.822, 2.164, 1.639

10
CH4BClO3
O 1.519 1.303 -0.067
B 0.286 0.757 0.024
O -0.810 1.514 0.265
C 0.140 -0.816 -0.162
O -1.200 -1.107 -0.420
Cl 0.665 -1.573 1.405
H 1.511 2.249 0.093
H -1.609 0.979 0.264
H 0.808 -1.249 -0.902
H -1.310 -2.058 -0.500

**O[C@H](Cl)C1CC1, C4H7ClO**

Vibrational wavenumbers, cm⁻¹: 80, 207, 260, 314, 373, 403, 608, 728, 784, 814, 850, 945, 989, 1054, 1062, 1088, 1135, 1186, 1208, 1231, 1265, 1294, 1405, 1465, 1469, 1518, 3080, 3157, 3161, 3193, 3247, 3259, 3843
Zero-point energy: 66.7 kcal/mol
Entropy at 298.15 K (vibrations below 60 cm^-1 counted as 60): 335.6 J/(mol K)
Rotational constants (GHz): 5.555, 1.918, 1.658

13
C4H7ClO
O 1.045 0.306 1.373
C -0.273 0.600 1.068
Cl -1.389 -0.185 2.275
C -0.605 0.110 -0.303
C 0.442 0.175 -1.380
C 0.016 -1.152 -0.816
H 1.236 0.644 2.251
H -0.491 1.661 1.180
H -1.626 0.311 -0.589
H 0.113 0.440 -2.373
H 1.418 0.536 -1.097
H -0.600 -1.794 -1.426
H 0.714 -1.653 -0.164